## Effects of one substituent, computed (isolated molecules, 298.15 K, ±0.5 kcal/mol)

### Bond dissociation enthalpy

{"substituent": "chloro", "molecule": "Clc1ccncc1", "product": "Clc1[c]cncc1 + [H]", "bond_dissociation_enthalpy_kcal_per_mol": 115.0}
{"substituent": "mercapto", "molecule": "Sc1ccncc1", "product": "Sc1[c]cncc1 + [H]", "bond_dissociation_enthalpy_kcal_per_mol": 113.4}
{"substituent": "phenyl", "molecule": "c1ccc(-c2ccncc2)cc1", "product": "[c]1cnccc1-c1ccccc1 + [H]", "bond_dissociation_enthalpy_kcal_per_mol": 113.0}
{"substituent": "acetamido", "molecule": "CC(=O)Nc1ccncc1", "product": "CC(=O)Nc1[c]cncc1 + [H]", "bond_dissociation_enthalpy_kcal_per_mol": 113.4}
{"substituent": "nitro", "molecule": "O=[N+]([O-])c1ccncc1", "product": "O=[N+]([O-])c1[c]cncc1 + [H]", "bond_dissociation_enthalpy_kcal_per_mol": 116.3}
{"substituent": "H", "molecule": "c1ccncc1", "product": "[c]1cccnc1 + [H]", "bond_dissociation_enthalpy_kcal_per_mol": 113.1}
{"substituent": "vinyl", "molecule": "C=Cc1ccncc1", "product": "C=Cc1[c]cncc1 + [H]", "bond_dissociation_enthalpy_kcal_per_mol": 112.7}
{"substituent": "cyclopropyl", "molecule": "c1cc(C2CC2)ccn1", "product": "[c]1cnccc1C1CC1 + [H]", "bond_dissociation_enthalpy_kcal_per_mol": 112.6}
{"substituent": "isopropyl", "molecule": "CC(C)c1ccncc1", "product": "CC(C)c1[c]cncc1 + [H]", "bond_dissociation_enthalpy_kcal_per_mol": 113.0}
{"substituent": "tert-butyl", "molecule": "CC(C)(C)c1ccncc1", "product": "CC(C)(C)c1[c]cncc1 + [H]", "bond_dissociation_enthalpy_kcal_per_mol": 112.0}
{"substituent": "methyl", "molecule": "Cc1ccncc1", "product": "Cc1[c]cncc1 + [H]", "bond_dissociation_enthalpy_kcal_per_mol": 113.0}
{"substituent": "cyano", "molecule": "N#Cc1ccncc1", "product": "N#Cc1[c]cncc1 + [H]", "bond_dissociation_enthalpy_kcal_per_mol": 115.0}
{"substituent": "methylthio", "molecule": "CSc1ccncc1", "product": "CSc1[c]cncc1 + [H]", "bond_dissociation_enthalpy_kcal_per_mol": 112.7}
{"substituent": "benzyl", "molecule": "c1ccc(Cc2ccncc2)cc1", "product": "[c]1cnccc1Cc1ccccc1 + [H]", "bond_dissociation_enthalpy_kcal_per_mol": 113.0}
{"substituent": "methylsulfonyl", "molecule": "CS(=O)(=O)c1ccncc1", "product": "CS(=O)(=O)c1[c]cncc1 + [H]", "bond_dissociation_enthalpy_kcal_per_mol": 114.8}
{"substituent": "hydroxy", "molecule": "Oc1ccncc1", "product": "Oc1[c]cncc1 + [H]", "bond_dissociation_enthalpy_kcal_per_mol": 113.8}
{"substituent": "ethyl", "molecule": "CCc1ccncc1", "product": "CCc1[c]cncc1 + [H]", "bond_dissociation_enthalpy_kcal_per_mol": 113.0}
{"substituent": "carbamoyl", "molecule": "NC(=O)c1ccncc1", "product": "NC(=O)c1[c]cncc1 + [H]", "bond_dissociation_enthalpy_kcal_per_mol": 111.4}
{"substituent": "hydroxymethyl", "molecule": "OCc1ccncc1", "product": "OCc1[c]cncc1 + [H]", "bond_dissociation_enthalpy_kcal_per_mol": 113.1}
{"substituent": "carboxy", "molecule": "O=C(O)c1ccncc1", "product": "O=C(O)c1[c]cncc1 + [H]", "bond_dissociation_enthalpy_kcal_per_mol": 114.5}

{"substituent": "amino", "molecule": "CCCNc1cccc(N)c1", "product": "CCCNc1cc[c]c(N)c1 + [H]", "bond_dissociation_enthalpy_kcal_per_mol": 114.3}
{"substituent": "benzyl", "molecule": "CCCNc1cccc(Cc2ccccc2)c1", "product": "CCCNc1cc[c]c(Cc2ccccc2)c1 + [H]", "bond_dissociation_enthalpy_kcal_per_mol": 113.7}
{"substituent": "methyl", "molecule": "CCCNc1cccc(C)c1", "product": "CCCNc1cc[c]c(C)c1 + [H]", "bond_dissociation_enthalpy_kcal_per_mol": 113.6}
{"substituent": "carbamoyl", "molecule": "CCCNc1cccc(C(N)=O)c1", "product": "CCCNc1cc[c]c(C(N)=O)c1 + [H]", "bond_dissociation_enthalpy_kcal_per_mol": 111.9}
{"substituent": "ethyl", "molecule": "CCCNc1cccc(CC)c1", "product": "CCCNc1cc[c]c(CC)c1 + [H]", "bond_dissociation_enthalpy_kcal_per_mol": 113.6}
{"substituent": "hydroxy", "molecule": "CCCNc1cccc(O)c1", "product": "CCCNc1cc[c]c(O)c1 + [H]", "bond_dissociation_enthalpy_kcal_per_mol": 114.2}
{"substituent": "fluoro", "molecule": "CCCNc1cccc(F)c1", "product": "CCCNc1cc[c]c(F)c1 + [H]", "bond_dissociation_enthalpy_kcal_per_mol": 116.2}
{"substituent": "mercapto", "molecule": "CCCNc1cccc(S)c1", "product": "CCCNc1cc[c]c(S)c1 + [H]", "bond_dissociation_enthalpy_kcal_per_mol": 114.0}
{"substituent": "trifluoromethyl", "molecule": "CCCNc1cccc(C(F)(F)F)c1", "product": "CCCNc1cc[c]c(C(F)(F)F)c1 + [H]", "bond_dissociation_enthalpy_kcal_per_mol": 115.2}
{"substituent": "formyl", "molecule": "CCCNc1cccc(C=O)c1", "product": "CCCNc1cc[c]c(C=O)c1 + [H]", "bond_dissociation_enthalpy_kcal_per_mol": 114.5}
{"substituent": "hydroxymethyl", "molecule": "CCCNc1cccc(CO)c1", "product": "CCCNc1cc[c]c(CO)c1 + [H]", "bond_dissociation_enthalpy_kcal_per_mol": 113.8}
{"substituent": "cyano", "molecule": "CCCNc1cccc(C#N)c1", "product": "CCCNc1cc[c]c(C#N)c1 + [H]", "bond_dissociation_enthalpy_kcal_per_mol": 115.5}
{"substituent": "chloro", "molecule": "CCCNc1cccc(Cl)c1", "product": "CCCNc1cc[c]c(Cl)c1 + [H]", "bond_dissociation_enthalpy_kcal_per_mol": 115.5}
{"substituent": "H", "molecule": "CCCNc1ccccc1", "product": "CCCNc1cc[c]cc1 + [H]", "bond_dissociation_enthalpy_kcal_per_mol": 113.7}
{"substituent": "isopropyl", "molecule": "CCCNc1cccc(C(C)C)c1", "product": "CCCNc1cc[c]c(C(C)C)c1 + [H]", "bond_dissociation_enthalpy_kcal_per_mol": 113.0}
{"substituent": "bromo", "molecule": "CCCNc1cccc(Br)c1", "product": "CCCNc1cc[c]c(Br)c1 + [H]", "bond_dissociation_enthalpy_kcal_per_mol": 115.1}
{"substituent": "vinyl", "molecule": "C=Cc1cccc(NCCC)c1", "product": "C=Cc1[c]ccc(NCCC)c1 + [H]", "bond_dissociation_enthalpy_kcal_per_mol": 113.2}
{"substituent": "carboxy", "molecule": "CCCNc1cccc(C(=O)O)c1", "product": "CCCNc1cc[c]c(C(=O)O)c1 + [H]", "bond_dissociation_enthalpy_kcal_per_mol": 114.8}
{"substituent": "nitro", "molecule": "CCCNc1cccc([N+](=O)[O-])c1", "product": "CCCNc1cc[c]c([N+](=O)[O-])c1 + [H]", "bond_dissociation_enthalpy_kcal_per_mol": 116.5}
{"substituent": "methylsulfonyl", "molecule": "CCCNc1cccc(S(C)(=O)=O)c1", "product": "CCCNc1cc[c]c(S(C)(=O)=O)c1 + [H]", "bond_dissociation_enthalpy_kcal_per_mol": 115.5}

### Deprotonation enthalpy

{"substituent": "4-(trifluoromethyl)phenyl", "molecule": "O=C(CC(F)F)c1ccc(C(F)(F)F)cc1", "product": "O=C([CH-]C(F)F)c1ccc(C(F)(F)F)cc1", "deprotonation_enthalpy_kcal_per_mol": 338.6}
{"substituent": "acetoxy", "molecule": "CC(=O)OC(=O)CC(F)F", "product": "CC(=O)OC(=O)[CH-]C(F)F", "deprotonation_enthalpy_kcal_per_mol": 337.6}
{"substituent": "methoxy", "molecule": "COC(=O)CC(F)F", "product": "COC(=O)[CH-]C(F)F", "deprotonation_enthalpy_kcal_per_mol": 353.9}
{"substituent": "2-hydroxyethyl", "molecule": "O=C(CCO)CC(F)F", "product": "O=C([CH-]C(F)F)CCO", "deprotonation_enthalpy_kcal_per_mol": 340.6}
{"substituent": "H", "molecule": "O=CCC(F)F", "product": "O=C[CH-]C(F)F", "deprotonation_enthalpy_kcal_per_mol": 346.5}
{"substituent": "mercapto", "molecule": "O=C(S)CC(F)F", "product": "O=C(S)[CH-]C(F)F", "deprotonation_enthalpy_kcal_per_mol": 342.7}
{"substituent": "4-fluorophenyl", "molecule": "O=C(CC(F)F)c1ccc(F)cc1", "product": "O=C([CH-]C(F)F)c1ccc(F)cc1", "deprotonation_enthalpy_kcal_per_mol": 343.4}
{"substituent": "phenoxy", "molecule": "O=C(CC(F)F)Oc1ccccc1", "product": "O=C([CH-]C(F)F)Oc1ccccc1", "deprotonation_enthalpy_kcal_per_mol": 345.8}
{"substituent": "chloro", "molecule": "O=C(Cl)CC(F)F", "product": "O=C(Cl)[CH-]C(F)F", "deprotonation_enthalpy_kcal_per_mol": 334.9}